Calculated forces (±0.9 kJ/mol/Å), one bond to hydrogen stretched or pressed. Atoms in the order of the SMILES, hydrogens last

molecule                     bond     relaxed length (Å)  length (Å)  force on H, away from its neighbour (kJ/mol/Å)  energy above the relaxed shape (kJ/mol)
C=CCCC(OC)(OC)c1ccc(C#N)cc1  C16–H33  1.080               0.952       649.7                                           37.1
NCCC(=O)c1ccc(C(F)(F)F)cc1   C14–H24  1.081               0.951       648.0                                           36.9
CC(=O)O/C=C\OCc1ccc(N)cc1    C10–H23  1.082               1.299       -402.1                                          53.2
CC[C@@H]1CCC=C1N(C)C         C1–H11   1.090               0.958       616.6                                           35.4
CN(C)N(O)C(=O)O              C1–H10   1.092               1.310       -369.4                                          49.5
COC(=O)CC=C=C[C@@H]1CO1      C9–H19   1.084               1.408       -440.3                                          97.3